Computed conformers (isolated molecules, atoms numbered as in the SMILES, hydrogens last, ±0.1 kcal/mol)

COCC(=O)[C@@H]1CO1:

| conformer | shape | relative energy (kcal/mol) |
| --- | --- | --- |
| 1 | C1-O2-C3-C4 -77°; O2-C3-C4-O5 9°; C3-C4-C6-C7 57° | 0.00 |
| 2 | C1-O2-C3-C4 74°; O2-C3-C4-O5 4°; C3-C4-C6-C7 57° | 0.07 |
| 3 | C1-O2-C3-C4 173°; O2-C3-C4-O5 122°; C3-C4-C6-C7 51° | 0.47 |
| 4 | C1-O2-C3-C4 178°; O2-C3-C4-O5 -179°; C3-C4-C6-C7 -134° | 1.12 |
| 5 | C1-O2-C3-C4 73°; O2-C3-C4-O5 -148°; C3-C4-C6-C7 -138° | 1.27 |

CP(C)[C@@H]1CCCN[C@@H]1P(C)C:

| conformer | shape | relative energy (kcal/mol) |
| --- | --- | --- |
| 1 | C1-P2-C4-C5 -68°; N8-C9-P10-C11 145°; P2 on C4 equatorial; P10 on C9 axial | 0.00 |
| 2 | C1-P2-C4-C5 35°; N8-C9-P10-C11 70°; P2 on C4 axial; P10 on C9 equatorial | 0.80 |
| 3 | C1-P2-C4-C5 -69°; N8-C9-P10-C11 -53° | 3.21 |
| 4 | C1-P2-C4-C5 -54°; N8-C9-P10-C11 60° | 3.80 |
| 5 | C1-P2-C4-C5 -65°; N8-C9-P10-C11 -110°; P2 on C4 equatorial; P10 on C9 axial | 4.29 |

CP(C)[C@@H]1CCCN[C@H]1P(C)C:

| conformer | shape | relative energy (kcal/mol) |
| --- | --- | --- |
| 1 | C1-P2-C4-C5 -144°; N8-C9-P10-C11 50°; P2 on C4 equatorial; P10 on C9 equatorial | 0.00 |
| 2 | C1-P2-C4-C5 97°; N8-C9-P10-C11 56°; P2 on C4 equatorial; P10 on C9 equatorial | 1.42 |
| 3 | C1-P2-C4-C5 -50°; N8-C9-P10-C11 -148°; P2 on C4 equatorial; P10 on C9 equatorial | 1.53 |
| 4 | C1-P2-C4-C5 -145°; N8-C9-P10-C11 -51°; P2 on C4 equatorial; P10 on C9 equatorial | 1.64 |
| 5 | C1-P2-C4-C5 96°; N8-C9-P10-C11 54°; P2 on C4 equatorial; P10 on C9 equatorial | 1.79 |

CO/C=C/C(=O)OCc1ccc(C)cc1:

| conformer | shape | relative energy (kcal/mol) |
| --- | --- | --- |
| 1 | C1-O2-C3-C4 0°; C3-C4-C5-O6 0°; C4-C5-O7-C8 178°; C5-O7-C8-C9 -88°; O7-C8-C9-C10 91° | 0.00 |
| 2 | C1-O2-C3-C4 0°; C3-C4-C5-O6 0°; C4-C5-O7-C8 -178°; C5-O7-C8-C9 88°; O7-C8-C9-C10 87° | 0.00 |
| 3 | C1-O2-C3-C4 0°; C3-C4-C5-O6 0°; C4-C5-O7-C8 -180°; C5-O7-C8-C9 -180°; O7-C8-C9-C10 90° | 0.60 |
| 4 | C1-O2-C3-C4 0°; C3-C4-C5-O6 1°; C4-C5-O7-C8 -180°; C5-O7-C8-C9 -179°; O7-C8-C9-C10 98° | 0.60 |
| 5 | C1-O2-C3-C4 -1°; C3-C4-C5-O6 -1°; C4-C5-O7-C8 179°; C5-O7-C8-C9 -180°; O7-C8-C9-C10 -136° | 0.80 |

CO/C=C\C(=O)OCc1ccc(C)cc1:

| conformer | shape | relative energy (kcal/mol) |
| --- | --- | --- |
| 1 | C1-O2-C3-C4 -180°; C3-C4-C5-O6 0°; C4-C5-O7-C8 179°; C5-O7-C8-C9 -88°; O7-C8-C9-C10 91° | 0.00 |
| 2 | C1-O2-C3-C4 -178°; C3-C4-C5-O6 176°; C4-C5-O7-C8 177°; C5-O7-C8-C9 -85°; O7-C8-C9-C10 99° | 0.31 |
| 3 | C1-O2-C3-C4 -178°; C3-C4-C5-O6 -1°; C4-C5-O7-C8 -180°; C5-O7-C8-C9 179°; O7-C8-C9-C10 114° | 0.64 |

CS[C@@H]1N[C@@H](Cl)C[C@@H]1B(O)O:

| conformer | shape | relative energy (kcal/mol) |
| --- | --- | --- |
| 1 | C1-S2-C3-N4 59°; C7-C8-B9-O10 42°; C8-B9-O10-H21 177°; C8-B9-O11-H22 9° | 0.00 |
| 2 | C1-S2-C3-N4 -61°; C7-C8-B9-O10 -135°; C8-B9-O10-H21 10°; C8-B9-O11-H22 -1° | 5.45 |
| 3 | C1-S2-C3-N4 -146°; C7-C8-B9-O10 177°; C8-B9-O10-H21 -3°; C8-B9-O11-H22 179° | 5.68 |
| 4 | C1-S2-C3-N4 -162°; C7-C8-B9-O10 145°; C8-B9-O10-H21 179°; C8-B9-O11-H22 -177° | 10.34 |